## Proton affinities, calculated (isolated molecules, 298.15 K, from a machine-learned potential, ±1.8 kJ/mol)

### OB(O)N1CCN=N1

ion formed: atom, proton affinity (kJ/mol)
OB([OH2+])N1CCN=N1: O, 785

### BrC1CN1

BrC1C[NH2+]1: N, 872

### C1CC(C2CN2)C1

C1CC(C2C[NH2+]2)C1: N, 937

### C1CC1C1CN1

C1CC1C1C[NH2+]1: N, 931